**Vibrations, calculated (gas phase, harmonic)**

**O=C(N[C@H]1NC[C@H]2CCCNC[C@H]([N+](=O)[O-])[C@H]21)N[C@H]1CCCCS1, C15H27N5O3S**

Vibrational wavenumbers, cm⁻¹: 17, 30, 46, 62, 77, 82, 85, 105, 118, 140, 148, 167, 184, 203, 209, 219, 246, 263, 284, 304, 328, 343, 354, 378, 388, 401, 427, 441, 464, 481, 514, 538, 552, 575, 582, 619, 626, 641, 662, 689, 694, 710, 741, 773, 788, 796, 822, 837, 845, 868, 890, 892, 899, 912, 935, 948, 954, 979, 1005, 1006, 1016, 1030, 1045, 1047, 1068, 1074, 1093, 1108, 1121, 1132, 1133, 1156, 1158, 1185, 1193, 1201, 1204, 1216, 1233, 1252, 1258, 1268, 1277, 1281, 1291, 1294, 1299, 1307, 1318, 1330, 1339, 1344, 1364, 1368, 1375, 1378, 1384, 1387, 1390, 1393, 1395, 1402, 1407, 1421, 1441, 1450, 1456, 1476, 1485, 1485, 1488, 1492, 1497, 1502, 1521, 1528, 1535, 1544, 1608, 1772, 2989, 3000, 3006, 3016, 3018, 3022, 3026, 3027, 3035, 3036, 3053, 3067, 3071, 3071, 3077, 3077, 3080, 3091, 3106, 3109, 3115, 3116, 3123, 3562, 3570, 3572, 3597
Zero-point energy: 277.5 kcal/mol
Entropy at 298.15 K (vibrations below 60 cm^-1 counted as 60): 656.1 J/(mol K)
Rotational constants (GHz): 0.345, 0.153, 0.137

**O=C(N[C@H]1CCCCS1)OC(=O)c1cnco1, C10H12N2O4S**

Vibrational wavenumbers, cm⁻¹: 11, 23, 37, 50, 66, 102, 125, 145, 198, 204, 219, 313, 333, 336, 360, 398, 432, 454, 493, 569, 605, 636, 645, 654, 694, 743, 763, 772, 828, 852, 856, 874, 893, 902, 936, 948, 955, 981, 986, 1048, 1088, 1104, 1118, 1137, 1144, 1151, 1169, 1201, 1226, 1256, 1262, 1277, 1300, 1331, 1338, 1356, 1367, 1379, 1395, 1402, 1472, 1480, 1488, 1500, 1520, 1555, 1623, 1770, 1847, 3024, 3030, 3034, 3041, 3076, 3081, 3087, 3093, 3110, 3284, 3288, 3537
Zero-point energy: 140.6 kcal/mol
Entropy at 298.15 K (vibrations below 60 cm^-1 counted as 60): 532.6 J/(mol K)
Rotational constants (GHz): 1.356, 0.164, 0.155

**O=C(N[C@H]1CCCCS1)O[C@H]1CCCCCCN1, C13H24N2O2S**

Vibrational wavenumbers, cm⁻¹: 14, 26, 46, 54, 83, 97, 136, 163, 194, 206, 219, 227, 249, 280, 304, 330, 341, 354, 369, 395, 420, 446, 469, 481, 504, 528, 572, 644, 682, 700, 722, 752, 778, 792, 805, 830, 845, 855, 863, 870, 902, 903, 912, 955, 982, 1000, 1009, 1027, 1046, 1056, 1065, 1090, 1104, 1112, 1136, 1144, 1166, 1178, 1190, 1200, 1204, 1224, 1246, 1264, 1274, 1279, 1288, 1309, 1311, 1326, 1333, 1349, 1356, 1373, 1378, 1391, 1392, 1394, 1399, 1402, 1407, 1413, 1441, 1472, 1478, 1481, 1486, 1488, 1489, 1499, 1500, 1503, 1518, 1525, 1546, 1757, 3017, 3020, 3023, 3023, 3025, 3025, 3032, 3040, 3042, 3055, 3063, 3066, 3069, 3072, 3076, 3078, 3085, 3090, 3094, 3104, 3107, 3110, 3587, 3633
Zero-point energy: 234.2 kcal/mol
Entropy at 298.15 K (vibrations below 60 cm^-1 counted as 60): 569.2 J/(mol K)
Rotational constants (GHz): 1.082, 0.139, 0.130

**O=C(N[C@H]1CCCCc2ccccc2C1)[C@@H]1C[C@H]2NCS[C@@H]2C1, C19H26N2OS**

Vibrational wavenumbers, cm⁻¹: 6, 23, 28, 52, 63, 90, 107, 117, 154, 176, 187, 208, 240, 261, 268, 294, 311, 315, 363, 371, 387, 409, 419, 443, 450, 469, 490, 507, 516, 564, 568, 585, 613, 632, 680, 694, 733, 763, 771, 775, 783, 802, 834, 851, 856, 868, 877, 890, 902, 905, 925, 939, 965, 968, 991, 999, 1006, 1019, 1025, 1047, 1053, 1060, 1065, 1095, 1102, 1118, 1128, 1138, 1152, 1157, 1162, 1164, 1176, 1190, 1197, 1208, 1216, 1231, 1246, 1254, 1260, 1283, 1287, 1288, 1298, 1302, 1318, 1323, 1327, 1340, 1350, 1356, 1363, 1373, 1376, 1387, 1400, 1400, 1403, 1411, 1482, 1483, 1487, 1493, 1495, 1496, 1496, 1504, 1506, 1516, 1531, 1541, 1627, 1652, 1731, 3006, 3009, 3021, 3034, 3036, 3042, 3048, 3057, 3063, 3067, 3068, 3070, 3072, 3080, 3088, 3091, 3109, 3115, 3131, 3154, 3165, 3168, 3189, 3205, 3490, 3644
Zero-point energy: 268.4 kcal/mol
Entropy at 298.15 K (vibrations below 60 cm^-1 counted as 60): 616.0 J/(mol K)
Rotational constants (GHz): 0.612, 0.089, 0.084